## Bond strengths of CSC1CCSC1 (computed, isolated molecules, 298.15 K, ±0.4 kcal/mol)

| bond | radicals formed | bond dissociation enthalpy (kcal/mol) |
| --- | --- | --- |
| C-S | [CH3] (methyl radical) + [S]C1CCSC1 | 74.2 |
| C-S | C[S] + [CH]1CCSC1 | 71.4 |
| C-H | [CH2]SC1CCSC1 + [H] (hydrogen atom) | 93.8 |
| C-H | CS[C]1CCSC1 + [H] (hydrogen atom) | 92.3 |
| C-H | CSC1[CH]CSC1 + [H] (hydrogen atom) | 98.3 |
| C-H | CSC1C[CH]SC1 + [H] (hydrogen atom) | 91.3 |
| C-H | CSC1[CH]SCC1 + [H] (hydrogen atom) | 89.8 |